**Conformers (calculated, gas phase, atoms numbered as in the SMILES, hydrogens last, machine-learned potential, ±0.1 kcal/mol)**

**CC(=O)N[C@H](O)c1cccs1**

conformer: shape, energy above the lowest (kcal/mol)
- 1: C1-C2-N4-C5 176°; C2-N4-C5-O6 -62°; N4-C5-O6-H17 65°; N4-C5-C7-C8 129°; hydrogen bond O6-H···O3 2.21 Å, 0.00
- 2: C1-C2-N4-C5 178°; C2-N4-C5-O6 -62°; N4-C5-O6-H17 65°; N4-C5-C7-C8 132°; hydrogen bond O6-H···O3 2.22 Å, 0.11
- 3: C1-C2-N4-C5 -180°; C2-N4-C5-O6 51°; N4-C5-O6-H17 -57°; N4-C5-C7-C8 -119°; hydrogen bond O6-H···O3 2.01 Å, 2.70
- 4: C1-C2-N4-C5 -174°; C2-N4-C5-O6 47°; N4-C5-O6-H17 -59°; N4-C5-C7-C8 48°; hydrogen bond O6-H···O3 2.03 Å, 3.49
- 5: C1-C2-N4-C5 -15°; C2-N4-C5-O6 -72°; N4-C5-O6-H17 -172°; N4-C5-C7-C8 -107°, 5.21

**C1CS[C@H]2OCSC[C@H]2C1**

- 1: O5 on C4 axial; C8 on C9 equatorial; S3 on C4 equatorial; C10 on C9 axial, 0.00
- 2: differs in other angles, 3.98
- 3: differs in other angles, 5.49
- 4: differs in other angles, 6.74
- 5: differs in other angles, 7.09

**O=C[C@@H]1CC[C@H](CCO)CC1**

- 1: O1-C2-C3-C4 -8°; C5-C6-C7-C8 173°; C6-C7-C8-O9 -178°; C7-C8-O9-H23 59°; C2 on C3 axial; C7 on C6 equatorial, 0.00
- 2: O1-C2-C3-C4 123°; C5-C6-C7-C8 61°; C6-C7-C8-O9 55°; C7-C8-O9-H23 62°; C2 on C3 equatorial; C7 on C6 axial, 0.77
- 3: O1-C2-C3-C4 132°; C5-C6-C7-C8 -178°; C6-C7-C8-O9 88°; C7-C8-O9-H23 -57°; C2 on C3 axial; C7 on C6 equatorial, 0.90
- 4: O1-C2-C3-C4 0°; C5-C6-C7-C8 62°; C6-C7-C8-O9 173°; C7-C8-O9-H23 176°; C2 on C3 equatorial; C7 on C6 axial, 1.11
- 5: O1-C2-C3-C4 -8°; C5-C6-C7-C8 -58°; C6-C7-C8-O9 79°; C7-C8-O9-H23 -176°; C2 on C3 axial; C7 on C6 equatorial, 1.52

**O=C(O)Cc1ncccc1C(F)F**

- 1: O1-C2-O3-H14 -1°; O1-C2-C4-C5 -23°; C2-C4-C5-N6 -104°; C9-C10-C11-F12 -116°, 0.00
- 2: O1-C2-O3-H14 -1°; O1-C2-C4-C5 -17°; C2-C4-C5-N6 -108°; C9-C10-C11-F12 -123°, 0.02
- 3: O1-C2-O3-H14 174°; O1-C2-C4-C5 -141°; C2-C4-C5-N6 -47°; C9-C10-C11-F12 -113°; hydrogen bond O3-H···N6 1.80 Å, 0.50
- 4: O1-C2-O3-H14 -175°; O1-C2-C4-C5 145°; C2-C4-C5-N6 43°; C9-C10-C11-F12 -118°; hydrogen bond O3-H···N6 1.78 Å, 1.37
- 5: O1-C2-O3-H14 1°; O1-C2-C4-C5 -132°; C2-C4-C5-N6 85°; C9-C10-C11-F12 111°, 1.38

**C=C[C@H](Cl)c1ccccc1**

- 1: C1-C2-C3-Cl4 131°; C2-C3-C5-C6 -109°, 0.00
- 2: C1-C2-C3-Cl4 -117°; C2-C3-C5-C6 -112°, 0.12
- 3: C1-C2-C3-Cl4 0°; C2-C3-C5-C6 -129°, 0.21

**C1CC[C@H]2[C@H](C1)CC[C@H]1CCN[C@H]12**

- 1: C13 on C4 equatorial; C7 on C5 equatorial; C3 on C4 equatorial; C6 on C5 equatorial; C10 on C9 equatorial; N12 on C13 axial, 0.00
- 2: differs in other angles, 3.48
- 3: differs in other angles, 5.05
- 4: differs in other angles, 6.67